Distorted molecules: computed positions (Å), displacements from the relaxed shape (Å), forces (meV/Å, ±9) and work on the way back, half of force times distance (meV); atoms in the order of the SMILES, hydrogens last

**C#CCCC(=O)O[C@H](C=C)P(C)C**

Positions:
C1 -2.045 1.305 -2.980
C2 -2.479 1.245 -1.879
C3 -2.873 1.187 -0.413
C4 -2.183 1.098 0.547
C5 -1.267 -0.075 0.615
O6 -1.881 -1.421 0.339
O7 0.159 -0.095 0.812
C8 0.756 -1.081 1.014
C9 1.649 -1.094 2.331
C10 1.680 -0.112 2.988
P11 1.832 -1.411 -0.465
C12 0.682 -1.274 -1.858
C13 2.709 0.213 -0.592
H14 -1.514 1.390 -3.814
H15 -3.610 2.113 -0.261
H16 -3.838 0.191 -0.419
H17 -2.535 1.265 1.556
H18 -1.313 1.960 0.568
H19 0.317 -2.014 1.024
H20 2.373 -2.075 2.358
H21 2.344 -0.195 3.943
H22 1.119 0.816 2.914
H23 -0.051 -2.178 -1.735
H24 1.258 -1.403 -2.880
H25 -0.002 -0.488 -1.827
H26 1.935 1.078 -0.669
H27 3.280 0.337 -1.482
H28 3.202 0.461 0.302

Displacements:
C1 -0.050 0.003 -0.075
C2 0.030 -0.006 -0.062
C3 0.212 -0.010 0.061
C4 -0.182 -0.053 -0.054
C5 0.000 0.091 0.026
O6 -0.095 -0.190 -0.030
O7 0.125 -0.098 -0.074
C8 -0.085 0.104 0.030
C9 -0.020 0.022 0.107
C10 -0.059 -0.035 -0.066
P11 -0.111 0.020 0.035
C12 -0.009 0.054 -0.023
C13 0.042 -0.037 0.025
H14 0.043 0.051 0.058
H15 0.104 0.042 0.055
H16 -0.124 -0.121 -0.034
H17 -0.074 0.023 -0.031
H18 -0.021 -0.008 0.082
H19 0.141 0.036 0.004
H20 0.109 -0.073 -0.052
H21 -0.032 -0.081 0.018
H22 -0.042 -0.003 0.030
H23 -0.063 -0.002 0.034
H24 0.050 -0.026 -0.087
H25 -0.113 -0.081 -0.031
H26 0.038 0.057 -0.027
H27 0.018 0.030 0.047
H28 -0.125 0.035 0.071

Forces:
C1 -630 -90 1087
C2 -272 -281 4211
C3 -18908 1172 -18130
C4 17686 825 16477
C5 -983 -10335 -1289
O6 3756 7912 1754
O7 -12272 14120 -1670
C8 9960 -11412 2233
C9 293 -11577 -9835
C10 2366 9457 10472
P11 2271 -338 -490
C12 -75 -3590 -1217
C13 -3205 1559 -461
H14 1450 229 -3071
H15 1286 -1738 -578
H16 2718 2629 50
H17 -781 -302 75
H18 -1626 -1167 -173
H19 -2213 -1862 189
H20 -2047 2575 351
H21 -1124 710 -1584
H22 -51 -328 -360
H23 1457 1201 -464
H24 -1233 453 2098
H25 -687 1890 -267
H26 854 -1371 29
H27 800 -304 -430
H28 1210 -35 992

Work:
C1 25
C2 134
C3 2563
C4 2076
C5 487
O6 956
O7 1397
C8 983
C9 656
C10 581
P11 138
C12 83
C13 102
H14 52
H15 -14
H16 328
H17 -24
H18 -15
H19 189
H20 215
H21 25
H22 4
H23 55
H24 128
H25 34
H26 23
H27 7
H28 41

Sum of the work: 11230 meV. Energy above the relaxed shape: 10822 meV

**C/C(O)=C/Cc1ccccc1**

Positions:
C1 -3.432 -0.784 -0.579
C2 -2.042 -0.409 0.041
O3 -1.831 0.851 -0.112
C4 -1.310 -1.302 0.662
C5 0.068 -0.918 1.417
C6 0.915 -0.045 0.500
C7 1.460 1.160 1.032
C8 2.394 1.894 0.299
C9 2.651 1.538 -1.033
C10 2.184 0.191 -1.532
C11 1.292 -0.491 -0.690
H12 -3.389 -0.705 -1.677
H13 -3.507 -1.823 -0.450
H14 -4.189 -0.210 -0.178
H15 -0.855 1.003 0.170
H16 -1.591 -2.332 0.804
H17 -0.189 -0.384 2.323
H18 0.523 -1.849 1.708
H19 1.184 1.477 2.061
H20 2.682 2.811 0.706
H21 3.356 2.034 -1.561
H22 2.419 -0.071 -2.515
H23 0.939 -1.423 -1.038

Displacements:
C1 -0.072 0.047 0.016
C2 0.025 0.046 -0.002
O3 -0.025 -0.021 0.015
C4 -0.040 0.003 -0.040
C5 0.048 0.008 0.031
C6 -0.048 0.047 -0.045
C7 -0.035 0.061 -0.004
C8 0.032 0.026 0.037
C9 -0.054 0.086 -0.016
C10 0.007 -0.073 -0.014
C11 -0.020 0.007 0.056
H12 -0.070 -0.068 -0.010
H13 0.075 0.059 -0.019
H14 -0.020 0.017 0.006
H15 0.045 -0.058 0.029
H16 0.010 0.000 0.036
H17 -0.002 -0.001 0.011
H18 -0.013 -0.009 0.027
H19 -0.044 0.050 0.028
H20 -0.080 0.021 0.046
H21 -0.017 -0.015 0.062
H22 -0.020 -0.007 0.000
H23 0.050 -0.013 0.108

Forces:
C1 3750 -463 -1242
C2 -4173 -2580 -1263
O3 3654 3317 534
C4 3116 -564 2243
C5 -2517 274 -1855
C6 156 1283 4537
C7 -245 -733 245
C8 -1774 -1021 -1272
C9 -1854 -4831 1341
C10 -206 4348 3148
C11 1832 -447 -3732
H12 -18 599 359
H13 -771 -1371 662
H14 -1607 1003 825
H15 -2196 183 -694
H16 -399 73 -320
H17 59 184 215
H18 511 -217 -95
H19 208 -293 -895
H20 890 1222 382
H21 1792 1642 -1765
H22 315 -682 -1121
H23 -521 -929 -234

Work:
C1 156
C2 110
O3 76
C4 108
C5 88
C6 76
C7 19
C8 65
C9 168
C10 181
C11 124
H12 22
H13 76
H14 -27
H15 65
H16 8
H17 -1
H18 4
H19 24
H20 14
H21 82
H22 1
H23 20

Sum of the work: 1459 meV. Energy above the relaxed shape: 1496 meV

**CCO/C=C\S**

Positions:
C1 1.765 -0.898 0.886
C2 0.510 -1.052 -0.010
O3 0.019 0.221 0.168
C4 -1.230 0.260 -0.737
C5 -1.776 1.495 -0.992
S6 -1.272 3.105 -0.418
H7 1.297 -0.785 1.953
H8 2.461 -0.288 0.743
H9 2.139 -2.032 1.166
H10 -0.202 -1.839 0.494
H11 0.756 -1.301 -0.827
H12 -1.679 -0.641 -1.003
H13 -2.687 1.499 -1.576
H14 -0.148 2.557 0.218

Displacements:
C1 0.087 0.144 -0.155
C2 -0.009 0.029 -0.089
O3 0.112 0.015 0.092
C4 -0.021 -0.030 -0.042
C5 0.004 0.032 -0.018
S6 -0.072 0.080 0.025
H7 -0.035 0.017 -0.091
H8 0.059 0.002 0.010
H9 -0.035 -0.021 0.100
H10 0.017 -0.010 0.109
H11 -0.097 0.022 0.106
H12 -0.054 0.002 0.051
H13 -0.007 0.015 -0.008
H14 0.005 0.004 -0.024

Forces:
C1 -6783 -10049 5241
C2 -1132 1700 13796
O3 -5010 880 -3699
C4 2316 4769 2406
C5 352 -1455 321
S6 1235 -1831 367
H7 921 689 -1790
H8 5542 5073 -1830
H9 -104 2598 -1285
H10 1283 1182 -1027
H11 2718 -2988 -11594
H12 -320 -1420 -362
H13 43 86 -7
H14 -1064 769 -538

Work:
C1 1425
C2 584
O3 444
C4 146
C5 25
S6 113
H7 -71
H8 -159
H9 90
H10 51
H11 779
H12 2
H13 -1
H14 -5

Sum of the work: 3423 meV. Energy above the relaxed shape: 3227 meV